## Geometry and vibrations of c1ccc(O[C@H]2C=C[C@H](C3CCC3)C=C2)cc1, C16H18O, computed (gas phase, Å, at the energy minimum)

35
c1ccc(O[C@H]2C=C[C@H](C3CCC3)C=C2)cc1
C 1.15 0.68 2.80
C -1.49 -1.83 -3.86
H 2.17 1.15 0.18
H -1.70 0.07 -0.49
C 1.29 -0.28 1.61
C 1.34 0.48 0.32
C 2.01 1.44 4.61
H 2.00 -0.71 4.24
H 0.51 0.95 -1.54
C 1.30 0.12 4.23
C 0.20 -1.30 1.63
H 2.25 -0.79 1.75
C -0.73 -1.41 0.68
C -1.79 0.42 -3.02
H 2.23 2.67 2.71
H 0.16 -1.96 2.48
H -1.70 1.16 -2.24
C 0.41 0.38 -0.63
C -2.00 -1.44 -5.09
H -1.50 -2.16 0.74
O -0.87 -1.39 -1.66
H 0.20 1.23 2.71
C 2.30 1.66 3.11
H 0.40 -0.16 4.77
C -2.30 0.79 -4.27
H 3.26 1.23 2.83
C -2.42 -0.12 -5.30
H 2.85 1.39 5.29
H -2.62 1.82 -4.41
H 1.29 2.18 4.98
H -2.82 0.18 -6.26
C -1.38 -0.90 -2.82
H -2.08 -2.17 -5.88
C -0.78 -0.52 -0.52
H -1.16 -2.84 -3.68

Vibrational wavenumbers, cm⁻¹: 19, 33, 64, 81, 100, 135, 158, 164, 231, 286, 301, 361, 389, 407, 420, 471, 516, 534, 569, 580, 609, 622, 676, 704, 730, 754, 763, 791, 820, 834, 848, 899, 900, 913, 938, 938, 960, 962, 978, 992, 995, 998, 1003, 1014, 1020, 1043, 1059, 1075, 1104, 1114, 1138, 1157, 1170, 1184, 1201, 1202, 1220, 1228, 1258, 1264, 1268, 1270, 1293, 1296, 1328, 1349, 1358, 1364, 1374, 1389, 1421, 1449, 1482, 1490, 1491, 1517, 1531, 1634, 1650, 1686, 1731, 2985, 3000, 3044, 3047, 3054, 3069, 3114, 3116, 3132, 3154, 3158, 3182, 3183, 3186, 3189, 3204, 3210, 3217
Zero-point energy: 786.6 kJ/mol
Entropy at 298.15 K (vibrations below 60 cm^-1 counted as 60): 506.5 J/(mol K)
Rotational constants (GHz): 1.755, 0.177, 0.168